**Conformers of CSc1cnc2c(c1)CC[C@H](C(=O)O)[C@H]2/C=N\c1ccnnn1 (calculated, isolated molecules, atoms numbered as in the SMILES, hydrogens last, from a machine-learned potential, ±0.004 eV)**

conformer: shape | relative energy (eV)
- 1: C1-S2-C3-C4 167°; C10-C11-C12-O13 -124°; C11-C12-O14-H34 179°; C11-C15-C16-N17 88°; C16-N17-C18-C19 115° | 0.000
- 2: C1-S2-C3-C4 -179°; C10-C11-C12-O13 -116°; C11-C12-O14-H34 178°; C11-C15-C16-N17 -97°; C16-N17-C18-C19 -124° | 0.169
- 3: C1-S2-C3-C4 -178°; C10-C11-C12-O13 134°; C11-C12-O14-H34 -168°; C11-C15-C16-N17 -119°; C16-N17-C18-C19 -116° | 0.173
- 4: C1-S2-C3-C4 -179°; C10-C11-C12-O13 -27°; C11-C12-O14-H34 167°; C11-C15-C16-N17 -121°; C16-N17-C18-C19 -108° | 0.179
- 5: C1-S2-C3-C4 -87°; C10-C11-C12-O13 -117°; C11-C12-O14-H34 179°; C11-C15-C16-N17 -98°; C16-N17-C18-C19 -123° | 0.198